Conformers of c1nnc2c(n1)[C@@H]1OCCCC[C@@H]21, calculated (gas phase, atoms numbered as in the SMILES, hydrogens last, from a machine-learned potential, ±0.004 eV)

conformer: shape | energy above the lowest (eV)
- 1: differs in other angles | 0.000
- 2: differs in other angles | 0.334